One bond to hydrogen stretched or pressed: calculated positions (Å) and forces (eV/Å, ±0.009); atoms in the order of the SMILES, hydrogens last

molecule,bond,relaxed length (Å),length (Å),"force on H, away from its neighbour (eV/Å)",energy above the relaxed shape (eV)
Cc1ccc(CC(=O)OC[SiH3])cc1,C3–H17,1.08,0.95,6.62,0.38
O=[N+]([O-])/C=C/C=N/Oc1ccccc1,C6–H17,1.09,1.41,-4.59,1.01
CC(=O)NC[C@H](C=O)[S@](C)=O,C10–H22,1.08,0.95,6.49,0.37

**Cc1ccc(CC(=O)OC[SiH3])cc1**

C1: at (-3.80, -0.83, 2.39); force (-0.03, 0.00, -0.03)
C2: at (-2.53, -0.96, 1.59); force (0.16, 0.00, 0.07)
C3: at (-2.56, -1.06, 0.21); force (5.61, 0.00, 3.04)
C4: at (-1.38, -1.17, -0.52); force (0.09, 0.01, 0.13)
C5: at (-0.14, -1.18, 0.12); force (-0.01, 0.00, -0.04)
C6: at (1.14, -1.27, -0.67); force (0.02, 0.02, 0.02)
C7: at (1.50, 0.10, -1.19); force (-0.01, 0.00, -0.02)
O8: at (1.08, 0.59, -2.21); force (0.01, -0.01, 0.01)
O9: at (2.32, 0.75, -0.36); force (0.00, -0.01, 0.01)
C10: at (2.60, 2.12, -0.72); force (0.00, 0.02, 0.02)
Si11: at (3.07, 2.42, -2.54); force (0.00, -0.02, 0.00)
C12: at (-0.12, -1.07, 1.51); force (-0.04, -0.01, -0.01)
C13: at (-1.30, -0.96, 2.24); force (0.00, 0.01, 0.01)
H14: at (-4.68, -1.00, 1.76); force (0.01, 0.00, 0.01)
H15: at (-3.89, 0.17, 2.82); force (0.00, 0.00, 0.00)
H16: at (-3.83, -1.55, 3.20); force (0.00, 0.00, 0.00)
H17: at (-3.39, -1.06, -0.25); force (-5.81, -0.01, -3.18)
H18: at (-1.41, -1.25, -1.60); force (-0.01, 0.00, -0.02)
H19: at (1.00, -1.91, -1.54); force (0.00, -0.01, -0.02)
H20: at (1.94, -1.65, -0.06); force (0.00, 0.00, 0.00)
H21: at (1.74, 2.73, -0.45); force (0.01, 0.00, -0.01)
H22: at (3.43, 2.40, -0.07); force (-0.01, 0.00, -0.01)
H23: at (3.68, 1.21, -3.11); force (0.00, 0.01, 0.00)
H24: at (1.96, 2.92, -3.35); force (0.01, 0.00, 0.00)
H25: at (4.11, 3.47, -2.49); force (0.00, 0.00, 0.00)
H26: at (0.84, -1.07, 2.03); force (0.02, 0.00, 0.01)
H27: at (-1.25, -0.88, 3.31); force (0.01, 0.00, 0.01)

**O=[N+]([O-])/C=C/C=N/Oc1ccccc1**

O1: at (0.57, 5.50, 3.23); force (0.00, 0.00, 0.00)
N2: at (0.72, 4.82, 2.22); force (0.03, 0.01, -0.04)
O3: at (1.23, 5.20, 1.18); force (-0.01, -0.01, 0.02)
C4: at (0.24, 3.45, 2.32); force (-0.01, 0.04, 0.07)
C5: at (0.36, 2.62, 1.28); force (-0.10, -0.03, 0.24)
C6: at (-0.11, 1.26, 1.36); force (-1.58, -1.49, 3.05)
N7: at (0.04, 0.52, 0.32); force (-0.25, -0.02, 0.68)
O8: at (-0.46, -0.74, 0.57); force (0.02, -0.08, -0.13)
C9: at (-0.33, -1.60, -0.51); force (0.02, 0.01, -0.02)
C10: at (0.25, -1.26, -1.72); force (-0.01, -0.03, 0.00)
C11: at (0.32, -2.22, -2.73); force (0.00, -0.01, 0.00)
C12: at (-0.18, -3.50, -2.52); force (0.00, 0.04, 0.05)
C13: at (-0.75, -3.83, -1.30); force (0.00, -0.01, -0.02)
C14: at (-0.83, -2.88, -0.29); force (-0.01, -0.01, 0.02)
H15: at (-0.19, 3.23, 3.28); force (0.01, -0.02, -0.02)
H16: at (0.81, 2.96, 0.36); force (-0.01, -0.04, -0.01)
H17: at (-0.70, 0.75, 2.54); force (1.91, 1.64, -3.84)
H18: at (0.63, -0.26, -1.88); force (0.00, 0.02, 0.00)
H19: at (0.76, -1.96, -3.67); force (0.00, 0.01, -0.01)
H20: at (-0.12, -4.24, -3.31); force (0.00, -0.02, -0.02)
H21: at (-1.14, -4.82, -1.12); force (0.00, 0.01, 0.00)
H22: at (-1.27, -3.11, 0.67); force (0.00, 0.00, 0.00)

**CC(=O)NC[C@H](C=O)[S@](C)=O**

C1: at (-1.43, -0.11, 2.82); force (0.01, 0.01, 0.01)
C2: at (-0.39, 0.31, 1.82); force (-0.02, 0.01, 0.00)
O3: at (0.80, 0.11, 2.00); force (0.03, -0.02, -0.03)
N4: at (-0.85, 0.91, 0.70); force (0.01, -0.01, 0.03)
C5: at (0.03, 1.30, -0.37); force (0.01, 0.01, -0.02)
C6: at (0.11, 0.26, -1.48); force (-0.01, -0.01, -0.01)
C7: at (-1.22, 0.07, -2.17); force (-0.01, 0.01, 0.00)
O8: at (-2.21, 0.69, -1.84); force (0.01, -0.01, 0.00)
S9: at (0.66, -1.42, -0.95); force (0.01, -0.04, -0.10)
C10: at (2.36, -0.98, -0.58); force (-0.13, -3.68, -4.99)
O11: at (0.67, -2.21, -2.21); force (-0.03, 0.00, 0.01)
H12: at (-2.43, 0.24, 2.57); force (0.00, 0.00, 0.00)
H13: at (-1.44, -1.20, 2.88); force (0.00, 0.00, 0.00)
H14: at (-1.14, 0.27, 3.80); force (0.00, -0.01, -0.01)
H15: at (-1.84, 0.98, 0.53); force (-0.03, 0.00, -0.01)
H16: at (-0.32, 2.23, -0.80); force (0.01, -0.01, 0.00)
H17: at (1.02, 1.47, 0.06); force (0.01, 0.00, 0.01)
H18: at (0.84, 0.54, -2.25); force (0.00, 0.00, 0.01)
H19: at (-1.25, -0.66, -2.99); force (0.00, 0.00, 0.01)
H20: at (2.86, -1.92, -0.37); force (0.00, -0.06, -0.08)
H21: at (2.80, -0.52, -1.46); force (-0.01, -0.05, -0.05)
H22: at (2.37, -0.42, 0.19); force (0.14, 3.86, 5.22)